Relaxed molecules: computed positions (nm); atoms in the order of the SMILES, hydrogens last

Oc1cccnc1

Bonds of each atom but hydrogen, with their lengths:
O1: C2 0.1362, H8 0.0961
C2: O1 0.1362, C3 0.1386, C7 0.1392
C3: C2 0.1386, C4 0.1385, H9 0.1081
C4: C3 0.1385, C5 0.1391, H10 0.1080
C5: C4 0.1391, N6 0.1334, H11 0.1081
N6: C5 0.1334, C7 0.1332
C7: C2 0.1392, N6 0.1332, H12 0.1086

Aromatic bonds: C2:C3, C2:C7, C3:C4, C4:C5, C5:N6, N6:C7

atom x y z
O1 -0.0194 -0.0131 0.2349
C2 -0.0064 0.0001 0.1000
C3 -0.0384 -0.1083 0.0197
C4 -0.0248 -0.0939 -0.1174
C5 0.0198 0.0274 -0.1688
N6 0.0506 0.1320 -0.0920
C7 0.0374 0.1177 0.0398
H8 0.0077 0.0688 0.2773
H9 -0.0725 -0.2004 0.0648
H10 -0.0485 -0.1756 -0.1840
H11 0.0313 0.0414 -0.2754
H12 0.0629 0.2037 0.1010

CO[P@@](=O)(O)OCC(C)=O

Bonds of each atom but hydrogen, with their lengths:
C1: O2 0.1433, H11 0.1085, H12 0.1089, H13 0.1088
O2: C1 0.1433, P3 0.1563
P3: O2 0.1563, O4 0.1460, O5 0.1562, O6 0.1601
O4: P3 0.1460
O5: P3 0.1562, H14 0.0972
O6: P3 0.1601, C7 0.1410
C7: O6 0.1410, C8 0.1514, H15 0.1093, H16 0.1090
C8: C7 0.1514, C9 0.1500, O10 0.1212
C9: C8 0.1500, H17 0.1091, H18 0.1089, H19 0.1086
O10: C8 0.1212

Double bonds: P3=O4, C8=O10

atom x y z
C1 -0.1036 -0.2933 0.1499
O2 -0.0471 -0.1753 0.2084
P3 -0.0510 -0.0431 0.1251
O4 -0.1715 -0.0182 0.0466
O5 -0.0118 0.0591 0.2366
O6 0.0778 -0.0539 0.0306
C7 0.0736 0.0110 -0.0945
C8 0.0741 0.1620 -0.0832
C9 0.0683 0.2370 -0.2130
O10 0.0755 0.2182 0.0242
H11 -0.1061 -0.3680 0.2285
H12 -0.0407 -0.3280 0.0681
H13 -0.2041 -0.2729 0.1137
H14 0.0262 0.1376 0.1937
H15 -0.0152 -0.0182 -0.1511
H16 0.1622 -0.0201 -0.1498
H17 -0.0365 0.2443 -0.2425
H18 0.1216 0.1847 -0.2922
H19 0.1081 0.3371 -0.1996

S[C@@H]1[C@H]2CCC[C@@H]12

Bonds of each atom but hydrogen, with their lengths:
S1: C2 0.1779, H8 0.1338
C2: S1 0.1779, C3 0.1507, C7 0.1505, H9 0.1081
C3: C2 0.1507, C4 0.1514, C7 0.1506, H10 0.1080
C4: C3 0.1514, C5 0.1538, H11 0.1092, H12 0.1091
C5: C4 0.1538, C6 0.1537, H13 0.1090, H14 0.1088
C6: C5 0.1537, C7 0.1514, H15 0.1091, H16 0.1091
C7: C2 0.1505, C3 0.1506, C6 0.1514, H17 0.1080

atom x y z
S1 -0.2132 0.0783 -0.2080
C2 -0.0860 0.0059 -0.1069
C3 -0.0994 0.0308 0.0411
C4 -0.0380 -0.0724 0.1333
C5 0.1018 -0.0987 0.0749
C6 0.1424 0.0334 0.0077
C7 0.0119 0.0961 -0.0366
H8 -0.1359 0.1126 -0.3117
H9 -0.0526 -0.0918 -0.1389
H10 -0.1847 0.0882 0.0743
H11 -0.0297 -0.0292 0.2332
H12 -0.0973 -0.1636 0.1414
H13 0.0967 -0.1783 0.0006
H14 0.1731 -0.1304 0.1507
H15 0.1901 0.0997 0.0801
H16 0.2128 0.0182 -0.0743
H17 0.0080 0.2013 -0.0608

O=C1CC(=O)N(S)C(=O)N1

Bonds of each atom but hydrogen, with their lengths:
O1: C2 0.1206
C2: O1 0.1206, C3 0.1503, N10 0.1379
C3: C2 0.1503, C4 0.1506, H11 0.1089, H12 0.1089
C4: C3 0.1506, O5 0.1210, N6 0.1384
O5: C4 0.1210
N6: C4 0.1384, S7 0.1735, C8 0.1390
S7: N6 0.1735, H13 0.1341
C8: N6 0.1390, O9 0.1205, N10 0.1382
O9: C8 0.1205
N10: C2 0.1379, C8 0.1382, H14 0.1008

Double bonds: O1=C2, C4=O5, C8=O9

atom x y z
O1 0.0949 -0.2662 -0.0695
C2 0.0559 -0.1546 -0.0454
C3 0.0265 -0.1066 0.0940
C4 -0.0223 0.0348 0.1116
O5 -0.0482 0.0795 0.2210
N6 -0.0365 0.1108 -0.0032
S7 -0.0924 0.2748 0.0064
C8 -0.0092 0.0679 -0.1326
O9 -0.0238 0.1405 -0.2277
N10 0.0353 -0.0623 -0.1457
H11 -0.0478 -0.1731 0.1379
H12 0.1168 -0.1182 0.1538
H13 -0.1032 0.2644 0.1397
H14 0.0541 -0.0917 -0.2403

FC(F)(F)/C=C\[C@@H]1C[C@@H]1c1ccc(Cl)cc1

Bonds of each atom but hydrogen, with their lengths:
F1: C2 0.1343
C2: F1 0.1343, F3 0.1343, F4 0.1337, C5 0.1494
F3: C2 0.1343
F4: C2 0.1337
C5: C2 0.1494, C6 0.1336, H17 0.1079
C6: C5 0.1336, C7 0.1468, H18 0.1083
C7: C6 0.1468, C8 0.1513, C9 0.1524, H19 0.1079
C8: C7 0.1513, C9 0.1493, H20 0.1078, H21 0.1081
C9: C7 0.1524, C8 0.1493, C10 0.1490, H22 0.1082
C10: C9 0.1490, C11 0.1392, C16 0.1396
C11: C10 0.1392, C12 0.1392, H23 0.1081
C12: C11 0.1392, C13 0.1386, H24 0.1080
C13: C12 0.1386, Cl14 0.1730, C15 0.1391
Cl14: C13 0.1730
C15: C13 0.1391, C16 0.1388, H25 0.1080
C16: C10 0.1396, C15 0.1388, H26 0.1082

Double bond: C5=C6
Aromatic bonds: C10:C11, C10:C16, C11:C12, C12:C13, C13:C15, C15:C16

C5=C6 Z: C2 and C7 on the same side

atom x y z
F1 -0.0645 0.2401 -0.3578
C2 -0.1523 0.2267 -0.2571
F3 -0.1137 0.3130 -0.1617
F4 -0.2707 0.2689 -0.3026
C5 -0.1620 0.0863 -0.2070
C6 -0.0596 0.0202 -0.1523
C7 0.0767 0.0710 -0.1327
C8 0.1905 -0.0287 -0.1306
C9 0.1490 0.0367 -0.0030
C10 0.0789 -0.0392 0.1043
C11 0.1119 -0.1712 0.1338
C12 0.0462 -0.2407 0.2350
C13 -0.0533 -0.1767 0.3072
Cl14 -0.1361 -0.2622 0.4328
C15 -0.0878 -0.0447 0.2802
C16 -0.0214 0.0230 0.1788
H17 -0.2592 0.0407 -0.2173
H18 -0.0784 -0.0807 -0.1176
H19 0.0985 0.1683 -0.1738
H20 0.2836 0.0008 -0.1763
H21 0.1633 -0.1324 -0.1444
H22 0.2133 0.1161 0.0326
H23 0.1899 -0.2207 0.0776
H24 0.0718 -0.3431 0.2578
H25 -0.1658 0.0032 0.3375
H26 -0.0487 0.1252 0.1562

N#CCC(=O)CCC(=O)c1ccc(Cl)cc1

Bonds of each atom but hydrogen, with their lengths:
N1: C2 0.1155
C2: N1 0.1155, C3 0.1460
C3: C2 0.1460, C4 0.1525, H17 0.1088, H18 0.1092
C4: C3 0.1525, O5 0.1206, C6 0.1512
O5: C4 0.1206
C6: C4 0.1512, C7 0.1516, H19 0.1092, H20 0.1089
C7: C6 0.1516, C8 0.1515, H21 0.1091, H22 0.1091
C8: C7 0.1515, O9 0.1218, C10 0.1489
O9: C8 0.1218
C10: C8 0.1489, C11 0.1395, C16 0.1396
C11: C10 0.1395, C12 0.1390, H23 0.1080
C12: C11 0.1390, C13 0.1388, H24 0.1078
C13: C12 0.1388, Cl14 0.1728, C15 0.1392
Cl14: C13 0.1728
C15: C13 0.1392, C16 0.1384, H25 0.1080
C16: C10 0.1396, C15 0.1384, H26 0.1081

Double bonds: C4=O5, C8=O9
Triple bond: N1#C2
Aromatic bonds: C10:C11, C10:C16, C11:C12, C12:C13, C13:C15, C15:C16

atom x y z
N1 -0.1480 0.5003 0.2276
C2 -0.1017 0.4538 0.1325
C3 -0.0409 0.3914 0.0154
C4 0.0474 0.2725 0.0519
O5 0.1538 0.2571 -0.0028
C6 -0.0050 0.1762 0.1560
C7 0.0356 0.0340 0.1228
C8 -0.0281 -0.0099 -0.0075
O9 -0.0975 0.0675 -0.0709
C10 -0.0045 -0.1486 -0.0561
C11 0.0776 -0.2381 0.0125
C12 0.0977 -0.3668 -0.0359
C13 0.0346 -0.4050 -0.1535
Cl14 0.0589 -0.5649 -0.2143
C15 -0.0477 -0.3173 -0.2235
C16 -0.0667 -0.1893 -0.1743
H17 0.0182 0.4639 -0.0401
H18 -0.1200 0.3529 -0.0493
H19 0.0367 0.2065 0.2523
H20 -0.1132 0.1853 0.1637
H21 0.0059 -0.0345 0.2024
H22 0.1440 0.0269 0.1125
H23 0.1270 -0.2084 0.1038
H24 0.1611 -0.4367 0.0163
H25 -0.0954 -0.3497 -0.3148
H26 -0.1299 -0.1189 -0.2266